# Reaction enthalpies from bond strengths, calculated (isolated molecules, 298.15 K, bond dissociation enthalpies in kcal/mol, ±0.5 kcal/mol)

COC(=O)C1C(=O)NC1C#N + OO (hydrogen peroxide) -> COO (methyl hydroperoxide) + N#CC1NC(=O)C1C(=O)O
Broken: O-C in COC(=O)C1C(=O)NC1C#N 102.4, O-O in OO (hydrogen peroxide) 50.1
Formed: O-O in COO (methyl hydroperoxide) 44.1, C-O in N#CC1NC(=O)C1C(=O)O 110.6
ΔH = 152.5 - 154.7 = -2.2 kcal/mol

COC(=O)C1CC(=O)N1 + CCl (chloromethane) -> COC(C)=O (methyl acetate) + O=C1CC(Cl)N1
Broken: C-C in COC(=O)C1CC(=O)N1 90.7, C-Cl in CCl (chloromethane) 83.6
Formed: C-C in COC(C)=O (methyl acetate) 94.5, C-Cl in O=C1CC(Cl)N1 84.0
ΔH = 174.3 - 178.5 = -4.2 kcal/mol